**Conformers of C=CC(=O)[C@H]1CCN(P(C)C)C[C@H]1C (computed, gas phase, atoms numbered as in the SMILES, hydrogens last, ±0.4 kJ/mol)**

conformer,shape,energy above the lowest (kJ/mol)
1,C1-C2-C3-O4 -3°; C2-C3-C5-C6 169°; C7-N8-P9-C10 62°; C3 on C5 equatorial; P9 on N8 equatorial; C14 on C13 axial,0.0
2,C1-C2-C3-O4 -1°; C2-C3-C5-C6 76°; C7-N8-P9-C10 -156°; C3 on C5 axial; P9 on N8 equatorial; C14 on C13 equatorial,4.0
3,C1-C2-C3-O4 -179°; C2-C3-C5-C6 82°; C7-N8-P9-C10 -159°; C3 on C5 axial; P9 on N8 equatorial; C14 on C13 equatorial,4.6
4,C1-C2-C3-O4 -179°; C2-C3-C5-C6 84°; C7-N8-P9-C10 41°; C3 on C5 axial; P9 on N8 equatorial; C14 on C13 equatorial,5.5
5,C1-C2-C3-O4 -179°; C2-C3-C5-C6 127°; C7-N8-P9-C10 40°; C3 on C5 axial; P9 on N8 equatorial; C14 on C13 equatorial,7.0